**Conformers, computed (gas phase, atoms numbered as in the SMILES, hydrogens last, ±0.004 eV)**

CN(C)/C(Cc1ccc([N+](=O)[O-])cc1)=N/O:

| conformer | shape | relative energy (eV) |
| --- | --- | --- |
| 1 | C1-N2-C4-C5 179°; N2-C4-C5-C6 93°; C4-C5-C6-C7 42°; C8-C9-N10-O11 179°; C4-N15-O16-H29 -174° | 0.000 |
| 2 | C1-N2-C4-C5 55°; N2-C4-C5-C6 87°; C4-C5-C6-C7 106°; C8-C9-N10-O11 -1°; C4-N15-O16-H29 -179° | 0.066 |

CN(C)C/C(=N/O)B(O)O:

| conformer | shape | relative energy (eV) |
| --- | --- | --- |
| 1 | C1-N2-C4-C5 -70°; N2-C4-C5-N6 132°; C5-N6-O7-H19 -179°; C4-C5-B8-O9 -161°; C5-B8-O9-H20 -6°; hydrogen bond O9-H···O7 1.96 Å; hydrogen bond O10-H···N2 1.87 Å | 0.000 |
| 2 | C1-N2-C4-C5 -71°; N2-C4-C5-N6 132°; C5-N6-O7-H19 -4°; C4-C5-B8-O9 17°; C5-B8-O9-H20 5°; hydrogen bond O7-H···O10 1.86 Å; hydrogen bond O9-H···N2 1.83 Å | 0.080 |
| 3 | C1-N2-C4-C5 65°; N2-C4-C5-N6 -92°; C5-N6-O7-H19 180°; C4-C5-B8-O9 -170°; C5-B8-O9-H20 -3°; hydrogen bond O9-H···O7 1.89 Å | 0.216 |
| 4 | C1-N2-C4-C5 -58°; N2-C4-C5-N6 115°; C5-N6-O7-H19 -179°; C4-C5-B8-O9 -66°; C5-B8-O9-H20 180° | 0.546 |